Calculated bond lengths and angles (isolated molecules, atoms numbered as in the SMILES, hydrogens last)

**COCO[C@@H]1CSO[C@@H](Cl)C[C@H]1B(O)O**

| bond | length (Å) |
| --- | --- |
| C1-O2 | 1.412 |
| O2-C3 | 1.407 |
| C3-O4 | 1.384 |
| O4-C5 | 1.436 |
| C5-C6 | 1.520 |
| C6-S7 | 1.789 |
| S7-O8 | 1.668 |
| O8-C9 | 1.399 |
| C9-Cl10 | 1.803 |
| C9-C11 | 1.516 |
| C11-C12 | 1.542 |
| C12-B13 | 1.583 |
| B13-O14 | 1.365 |
| B13-O15 | 1.364 |
| C12-C5 | 1.529 |

| angle | value (degrees) |
| --- | --- |
| C1-O2-C3 | 110.9 |
| O2-C3-O4 | 109.8 |
| C3-O4-C5 | 114.2 |
| O4-C5-C6 | 108.2 |
| O4-C5-C12 | 106.2 |
| C6-C5-C12 | 115.3 |
| C5-C6-S7 | 114.5 |
| C6-S7-O8 | 98.5 |
| S7-O8-C9 | 116.9 |
| O8-C9-Cl10 | 110.6 |
| O8-C9-C11 | 115.8 |
| Cl10-C9-C11 | 108.7 |
| C9-C11-C12 | 113.6 |
| C11-C12-B13 | 110.3 |

**COCCC(=O)OC(=O)Cc1ccco1**

| bond | length (Å) |
| --- | --- |
| C1-O2 | 1.410 |
| O2-C3 | 1.410 |
| C3-C4 | 1.509 |
| C4-C5 | 1.502 |
| C5=O6 | 1.199 |
| C5-O7 | 1.365 |
| O7-C8 | 1.397 |
| C8=O9 | 1.188 |
| C8-C10 | 1.515 |
| C10-C11 | 1.484 |
| C11:C12 | 1.356 |
| C12:C13 | 1.433 |
| C13:C14 | 1.354 |
| C14:O15 | 1.360 |
| O15:C11 | 1.364 |

| angle | value (degrees) |
| --- | --- |
| C1-O2-C3 | 111.3 |
| O2-C3-C4 | 108.2 |
| C3-C4-C5 | 112.3 |
| C4-C5-O6 | 126.4 |
| C4-C5-O7 | 110.4 |
| O6-C5-O7 | 123.1 |
| C5-O7-C8 | 119.0 |
| O7-C8-O9 | 118.9 |
| O7-C8-C10 | 115.4 |
| O9-C8-C10 | 125.5 |
| C8-C10-C11 | 112.8 |
| C10-C11-C12 | 133.6 |
| C10-C11-O15 | 115.9 |
| C12-C11-O15 | 110.3 |

**CN1CC[C@@](Cl)(P(C)C)[C@@H](F)[C@H]1Br**

| bond | length (Å) |
| --- | --- |
| C1-N2 | 1.451 |
| N2-C3 | 1.458 |
| C3-C4 | 1.522 |
| C4-C5 | 1.533 |
| C5-Cl6 | 1.817 |
| C5-P7 | 1.884 |
| P7-C8 | 1.829 |
| P7-C9 | 1.837 |
| C5-C10 | 1.529 |
| C10-F11 | 1.374 |
| C10-C12 | 1.523 |
| C12-Br13 | 2.042 |
| C12-N2 | 1.396 |

| angle | value (degrees) |
| --- | --- |
| C1-N2-C3 | 113.6 |
| C1-N2-C12 | 114.7 |
| C3-N2-C12 | 114.5 |
| N2-C3-C4 | 109.9 |
| C3-C4-C5 | 111.3 |
| C4-C5-Cl6 | 107.7 |
| C4-C5-P7 | 108.7 |
| C4-C5-C10 | 106.6 |
| Cl6-C5-P7 | 111.9 |
| Cl6-C5-C10 | 104.8 |
| P7-C5-C10 | 116.8 |
| C5-P7-C8 | 102.8 |
| C5-P7-C9 | 100.0 |
| C8-P7-C9 | 98.7 |

**CN1CC[C@@](Cl)(P(C)C)[C@H](F)[C@@H]1Br**

| bond | length (Å) |
| --- | --- |
| C1-N2 | 1.452 |
| N2-C3 | 1.457 |
| C3-C4 | 1.518 |
| C4-C5 | 1.532 |
| C5-Cl6 | 1.796 |
| C5-P7 | 1.880 |
| P7-C8 | 1.829 |
| P7-C9 | 1.833 |
| C5-C10 | 1.529 |
| C10-F11 | 1.374 |
| C10-C12 | 1.524 |
| C12-Br13 | 2.033 |
| C12-N2 | 1.400 |

| angle | value (degrees) |
| --- | --- |
| C1-N2-C3 | 113.5 |
| C1-N2-C12 | 114.5 |
| C3-N2-C12 | 114.1 |
| N2-C3-C4 | 109.9 |
| C3-C4-C5 | 112.3 |
| C4-C5-Cl6 | 108.5 |
| C4-C5-P7 | 108.5 |
| C4-C5-C10 | 107.7 |
| Cl6-C5-P7 | 112.5 |
| Cl6-C5-C10 | 111.2 |
| P7-C5-C10 | 108.3 |
| C5-P7-C8 | 102.9 |
| C5-P7-C9 | 100.4 |
| C8-P7-C9 | 99.1 |

**NC/C=N\OC(=O)CCc1ccccc1**

| bond | length (Å) |
| --- | --- |
| N1-C2 | 1.459 |
| C2-C3 | 1.508 |
| C3=N4 | 1.276 |
| N4-O5 | 1.424 |
| O5-C6 | 1.367 |
| C6=O7 | 1.194 |
| C6-C8 | 1.507 |
| C8-C9 | 1.537 |
| C9-C10 | 1.505 |
| C10:C11 | 1.396 |
| C11:C12 | 1.390 |
| C12:C13 | 1.391 |
| C13:C14 | 1.391 |
| C14:C15 | 1.392 |
| C15:C10 | 1.395 |

| angle | value (degrees) |
| --- | --- |
| N1-C2-C3 | 114.8 |
| C2-C3-N4 | 127.2 |
| C3-N4-O5 | 108.8 |
| N4-O5-C6 | 112.5 |
| O5-C6-O7 | 125.2 |
| O5-C6-C8 | 109.5 |
| O7-C6-C8 | 125.2 |
| C6-C8-C9 | 109.3 |
| C8-C9-C10 | 111.9 |
| C9-C10-C11 | 120.5 |
| C9-C10-C15 | 120.7 |
| C11-C10-C15 | 118.7 |
| C10-C11-C12 | 120.9 |
| C11-C12-C13 | 120.0 |